**Bond lengths and angles, calculated (isolated molecules, atoms numbered as in the SMILES, hydrogens last)**

C=C[C@@H](N/C=C/N)[S@](C)=O:

bond    length (Å)
C1=C2   1.333
C2-C3   1.493
C3-N4   1.435
N4-C5   1.411
C5=C6   1.338
C6-N7   1.412
C3-S8   1.848
S8-C9   1.798
S8=O10  1.487

angle      value (degrees)
C1-C2-C3   123.4
C2-C3-N4   114.1
C2-C3-S8   109.8
N4-C3-S8   106.3
C3-N4-C5   116.8
N4-C5-C6   126.6
C5-C6-N7   124.0
C3-S8-C9   98.2
C3-S8-O10  104.8
C9-S8-O10  105.6

C=C[C@@H](N/C=C\N)c1ccc(C#N)cc1:

bond     length (Å)
C1=C2    1.331
C2-C3    1.502
C3-N4    1.457
N4-C5    1.414
C5=C6    1.336
C6-N7    1.406
C3-C8    1.516
C8:C9    1.394
C9:C10   1.387
C10:C11  1.396
C11-C12  1.434
C12#N13  1.158
C11:C14  1.396
C14:C15  1.387
C15:C8   1.394

angle        value (degrees)
C1-C2-C3     123.6
C2-C3-N4     108.7
C2-C3-C8     109.7
N4-C3-C8     110.8
C3-N4-C5     115.4
N4-C5-C6     121.6
C5-C6-N7     122.2
C3-C8-C9     121.1
C3-C8-C15    119.6
C9-C8-C15    119.3
C8-C9-C10    120.5
C9-C10-C11   119.8
C10-C11-C12  120.0
C10-C11-C14  120.1